Geometry and vibrations, computed (gas phase, Å, at the energy minimum):

CCc1cnc(OC)nc1/C=N/O, C8H11N3O2

Frequencies (harmonic, cm-1): 56, 73, 103, 125, 144, 152, 191, 208, 233, 257, 314, 341, 353, 408, 433, 442, 476, 526, 621, 702, 718, 746, 790, 823, 829, 960, 971, 979, 986, 1006, 1083, 1094, 1108, 1187, 1203, 1208, 1245, 1277, 1290, 1315, 1356, 1367, 1402, 1411, 1443, 1474, 1492, 1497, 1504, 1509, 1511, 1517, 1592, 1636, 1677, 3041, 3048, 3058, 3108, 3123, 3132, 3137, 3149, 3159, 3172, 3838
Zero-point energy: 5.228 eV
Entropy at 298.15 K (vibrations below 60 cm^-1 counted as 60): 467.7 J/(mol K)
Rotational constants (GHz): 1.439, 0.479, 0.372

24
C8H11N3O2
N 1.896 -0.114 2.242
C 2.037 -0.400 -0.679
H -5.005 1.562 -0.879
N -1.515 0.549 -1.464
H 1.579 -2.468 -1.135
O -3.227 1.147 -0.055
C 0.620 0.048 -0.460
C 0.025 0.327 0.784
C -4.028 1.249 -1.230
N -1.255 0.696 0.893
H 2.707 0.149 -0.022
H 2.311 -0.156 -1.707
H -4.094 0.289 -1.737
H 3.166 -0.366 3.575
H -3.615 1.983 -1.917
H 0.144 0.004 -2.545
H 0.088 0.584 2.945
C 2.213 -1.901 -0.453
C -1.955 0.781 -0.234
H 1.948 -2.171 0.567
O 2.256 -0.061 3.586
C 0.689 0.276 2.095
C -0.231 0.190 -1.545
H 3.247 -2.196 -0.626

CCc1cnc(OC)nc1/C=N\O, C8H11N3O2

Frequencies (harmonic, cm-1): 63, 74, 96, 116, 155, 184, 188, 210, 232, 268, 316, 393, 418, 432, 483, 524, 538, 610, 730, 738, 758, 797, 816, 855, 866, 882, 970, 977, 986, 1024, 1081, 1095, 1123, 1180, 1187, 1210, 1236, 1281, 1302, 1355, 1369, 1381, 1419, 1433, 1458, 1498, 1503, 1506, 1508, 1509, 1518, 1549, 1610, 1623, 1651, 3042, 3051, 3063, 3088, 3121, 3125, 3144, 3161, 3178, 3211, 3302
Zero-point energy: 5.255 eV
Entropy at 298.15 K (vibrations below 60 cm^-1 counted as 60): 459.3 J/(mol K)
Rotational constants (GHz): 1.003, 0.656, 0.413

24
C8H11N3O2
H -2.293 -1.086 1.951
N 0.919 -0.502 -1.640
O -0.491 3.388 1.140
C -0.236 -1.751 1.725
H 1.622 1.926 -4.327
H -0.151 2.894 0.356
C 1.472 1.081 -3.666
H 2.405 0.547 -3.505
H 0.288 -2.692 1.556
C 0.726 0.795 -1.459
H -0.775 0.610 2.743
N -0.748 2.492 2.125
C -0.536 1.237 1.896
O 0.997 1.648 -2.444
C 0.613 -1.277 -0.593
C -1.739 -2.013 1.808
H 0.130 -1.365 2.677
H 0.736 0.396 -4.080
N 0.270 1.380 -0.353
H 0.774 -2.341 -0.732
H -1.971 -2.678 2.638
H -2.097 -2.474 0.889
C -0.037 0.590 0.684
C 0.123 -0.806 0.612

NC(=O)[C@H]1CCC[C@@H]1Cl, C6H10ClNO

Frequencies (harmonic, cm-1): 29, 54, 166, 198, 274, 293, 354, 365, 401, 493, 568, 593, 635, 706, 786, 832, 867, 932, 940, 958, 993, 1058, 1090, 1120, 1136, 1165, 1186, 1242, 1265, 1294, 1298, 1332, 1347, 1349, 1355, 1414, 1494, 1498, 1516, 1635, 1767, 3052, 3056, 3066, 3077, 3089, 3115, 3124, 3139, 3584, 3721
Zero-point energy: 4.341 eV
Entropy at 298.15 K (vibrations below 60 cm^-1 counted as 60): 394.4 J/(mol K)
Rotational constants (GHz): 1.605, 1.344, 0.794

19
C6H10ClNO
C -0.801 -0.748 -1.001
N -0.978 2.352 1.146
Cl 1.095 0.039 2.436
C 0.583 -1.352 -1.288
H -0.651 1.977 2.018
H -1.176 -0.153 -1.829
H -1.031 3.349 1.038
O -1.103 2.075 -1.093
C 1.247 -1.409 0.084
H 1.473 0.727 0.243
H -1.251 -0.223 1.070
H 0.526 -2.325 -1.770
H 0.808 -2.202 0.692
C -0.928 1.602 0.013
C 0.852 -0.063 0.664
H 1.151 -0.689 -1.943
H -1.520 -1.538 -0.792
C -0.622 0.130 0.253
H 2.326 -1.548 0.059